# Effects of one substituent, computed (isolated molecules, 298.15 K, from a machine-learned potential, ±2 kJ/mol)

## Bond dissociation enthalpy

| substituent | molecule | product | bond dissociation enthalpy (kJ/mol) |
| --- | --- | --- | --- |
| hydroxy | CSC(O)NC(=O)c1ccccc1 | CSC(O)NC(=O)c1c[c]ccc1 + [H] | 473 |
| nitro | CSC(NC(=O)c1ccccc1)[N+](=O)[O-] | CSC(NC(=O)c1c[c]ccc1)[N+](=O)[O-] + [H] | 473 |
| trifluoromethyl | CSC(NC(=O)c1ccccc1)C(F)(F)F | CSC(NC(=O)c1c[c]ccc1)C(F)(F)F + [H] | 473 |
| H | CSCNC(=O)c1ccccc1 | CSCNC(=O)c1c[c]ccc1 + [H] | 472 |
| formyl | CSC(C=O)NC(=O)c1ccccc1 | CSC(C=O)NC(=O)c1c[c]ccc1 + [H] | 473 |
| methoxycarbonyl | COC(=O)C(NC(=O)c1ccccc1)SC | COC(=O)C(NC(=O)c1c[c]ccc1)SC + [H] | 473 |
| methylsulfonyl | CSC(NC(=O)c1ccccc1)S(C)(=O)=O | CSC(NC(=O)c1c[c]ccc1)S(C)(=O)=O + [H] | 474 |
| hydroxymethyl | CSC(CO)NC(=O)c1ccccc1 | CSC(CO)NC(=O)c1c[c]ccc1 + [H] | 472 |
| cyclopropyl | CSC(NC(=O)c1ccccc1)C1CC1 | CSC(NC(=O)c1c[c]ccc1)C1CC1 + [H] | 472 |
| acetamido | CSC(NC(C)=O)NC(=O)c1ccccc1 | CSC(NC(C)=O)NC(=O)c1c[c]ccc1 + [H] | 472 |
| fluoro | CSC(F)NC(=O)c1ccccc1 | CSC(F)NC(=O)c1c[c]ccc1 + [H] | 473 |
| dimethylamino | CSC(NC(=O)c1ccccc1)N(C)C | CSC(NC(=O)c1c[c]ccc1)N(C)C + [H] | 472 |
| mercapto | CSC(S)NC(=O)c1ccccc1 | CSC(S)NC(=O)c1c[c]ccc1 + [H] | 473 |
| carbamoyl | CSC(NC(=O)c1ccccc1)C(N)=O | CSC(NC(=O)c1c[c]ccc1)C(N)=O + [H] | 472 |
| chloro | CSC(Cl)NC(=O)c1ccccc1 | CSC(Cl)NC(=O)c1c[c]ccc1 + [H] | 473 |
| phenyl | CSC(NC(=O)c1ccccc1)c1ccccc1 | CSC(NC(=O)c1c[c]ccc1)c1ccccc1 + [H] | 472 |
| methylthio | CSC(NC(=O)c1ccccc1)SC | CSC(NC(=O)c1c[c]ccc1)SC + [H] | 473 |
| methoxy | COC(NC(=O)c1ccccc1)SC | COC(NC(=O)c1c[c]ccc1)SC + [H] | 472 |
| isopropyl | CSC(NC(=O)c1ccccc1)C(C)C | CSC(NC(=O)c1c[c]ccc1)C(C)C + [H] | 472 |
| vinyl | C=CC(NC(=O)c1ccccc1)SC | C=CC(NC(=O)c1c[c]ccc1)SC + [H] | 473 |

| substituent | molecule | product | bond dissociation enthalpy (kJ/mol) |
| --- | --- | --- | --- |
| H | CC(=S)OCCN | [CH2]C(=S)OCCN + [H] | 383 |
| carbamoyl | NCCOC(=S)CC(N)=O | NCCOC(=S)[CH]C(N)=O + [H] | 379 |
| 4-(trifluoromethyl)phenyl | NCCOC(=S)Cc1ccc(C(F)(F)F)cc1 | NCCOC(=S)[CH]c1ccc(C(F)(F)F)cc1 + [H] | 346 |
| carboxy | NCCOC(=S)CC(=O)O | NCCOC(=S)[CH]C(=O)O + [H] | 377 |
| isopropenyl | C=C(C)CC(=S)OCCN | C=C(C)[CH]C(=S)OCCN + [H] | 344 |
| phenoxy | NCCOC(=S)COc1ccccc1 | NCCOC(=S)[CH]Oc1ccccc1 + [H] | 341 |
| trifluoromethoxy | NCCOC(=S)COC(F)(F)F | NCCOC(=S)[CH]OC(F)(F)F + [H] | 356 |

## Hydrogenation of the C#C bond to C=C with [H][H]

| substituent | molecule | product | reaction enthalpy (kJ/mol) |
| --- | --- | --- | --- |
| methoxycarbonyl | COC(=O)CC#CCC(C)=O | COC(=O)CC=CCC(C)=O | -170 |
| cyclopropyl | CC(=O)CC#CCC1CC1 | CC(=O)CC=CCC1CC1 | -164 |
| H | CC#CCC(C)=O | CC=CCC(C)=O | -163 |
| 4-aminophenyl | CC(=O)CC#CCc1ccc(N)cc1 | CC(=O)CC=CCc1ccc(N)cc1 | -167 |
| isopropyl | CC(=O)CC#CCC(C)C | CC(=O)CC=CCC(C)C | -162 |
| methyl | CCC#CCC(C)=O | CCC=CCC(C)=O | -163 |
| tert-butyl | CC(=O)CC#CCC(C)(C)C | CC(=O)CC=CCC(C)(C)C | -159 |
| carbamoyl | CC(=O)CC#CCC(N)=O | CC(=O)CC=CCC(N)=O | -164 |
| methoxy | COCC#CCC(C)=O | COCC=CCC(C)=O | -172 |
| methylsulfonyl | CC(=O)CC#CCS(C)(=O)=O | CC(=O)CC=CCS(C)(=O)=O | -177 |
| allyl | C=CCCC#CCC(C)=O | C=CCCC=CCC(C)=O | -161 |
| formyl | CC(=O)CC#CCC=O | CC(=O)CC=CCC=O | -171 |
| 4-methoxyphenyl | COc1ccc(CC#CCC(C)=O)cc1 | COc1ccc(CC=CCC(C)=O)cc1 | -167 |
| aminomethyl | CC(=O)CC#CCCN | CC(=O)CC=CCCN | -166 |
| nitro | CC(=O)CC#CC[N+](=O)[O-] | CC(=O)CC=CC[N+](=O)[O-] | -179 |
| difluoromethyl | CC(=O)CC#CCC(F)F | CC(=O)CC=CCC(F)F | -171 |